# Bonds broken and formed, calculated (isolated molecules, 298.15 K, bond dissociation enthalpies in kcal/mol, ±0.5 kcal/mol)

CC(C)(C)CC=CCCl + water (O) → OC=CCCl + neopentane (CC(C)(C)C)
Broken: C-C in CC(C)(C)CC=CCCl 102.5, O-H in water (O) 118.6
Formed: C-O in OC=CCCl 110.3, C-H in neopentane (CC(C)(C)C) 102.5
ΔH = 221.1 - 212.8 = 8.3 kcal/mol

N=CCC(F)F + hydrogen fluoride (F) → fluorine (FF) + N=CCCF
Broken: F-C in N=CCC(F)F 121.0, F-H in hydrogen fluoride (F) 136.3
Formed: F-F in fluorine (FF) 38.3, C-H in N=CCCF 100.2
ΔH = 257.3 - 138.5 = 118.8 kcal/mol